Computed heats of reaction (gas phase, 298.15 K, ±3 kJ/mol):

reaction                                                                                    type                                       ΔH (kJ/mol)
O=C(O)c1ncc(-c2ccccc2)cn1 + methanol, CO = COC(=O)c1ncc(-c2ccccc2)cn1 + water, O            esterification with methanol               -12
O=C(O)c1ncc(-c2ccccc2)cn1 + methylamine, CN = CNC(=O)c1ncc(-c2ccccc2)cn1 + water, O         condensation of the acid with methylamine  -40
O=C(O)c1ncc(Br)cn1 + methylamine, CN = CNC(=O)c1ncc(Br)cn1 + water, O                       condensation of the acid with methylamine  -43
O=C(O)c1ncc(Br)cn1 + methanol, CO = COC(=O)c1ncc(Br)cn1 + water, O                          esterification with methanol               -15
O=C(O)c1ncc(C2CC2)cn1 + chlorine, ClCl = O=C(O)c1ncc(C2CC2)c(Cl)n1 + hydrogen chloride, Cl  chlorination of the aromatic ring          -125
O=C(O)c1ncc(C2CC2)cn1 = c1ncc(C2CC2)cn1 + carbon dioxide, O=C=O                             loss of carbon dioxide                     -32
O=C(O)c1ncc(F)cn1 + chlorine, ClCl = O=C(O)c1ncc(F)c(Cl)n1 + hydrogen chloride, Cl          chlorination of the aromatic ring          -117
O=C(O)c1ncc(F)cn1 + methane, C = Cc1ncc(F)cn1 + formic acid, O=CO                           exchange of groups with methane            7